**Enthalpies of homolysis (computed, gas phase, 298.15 K, machine-learned potential, ±0.5 kcal/mol)**

ON=CC1(S)CC1

bond: radicals formed, enthalpy of homolysis (kcal/mol)
N-O: [OH] + [N]=CC1(S)CC1, 62.0
C-C: [CH]=NO + S[C]1CC1, 99.1
C-S: ON=C[C]1CC1 + [SH], 71.3
O-H: [O]N=CC1(S)CC1 + [H], 84.7
C-H: ON=[C]C1(S)CC1 + [H], 105.2
S-H: ON=CC1([S])CC1 + [H], 83.6
C-H: ON=CC1(S)[CH]C1 + [H], 109.5

C#Cc1ccc(C(=O)OC)[nH]1

C-C: [C]#C + COC(=O)c1cc[c][nH]1, 147.2
C-C: C#Cc1cc[c][nH]1 + CO[C]=O, 117.8
C-O: C#Cc1ccc([C]=O)[nH]1 + C[O], 101.0
C-O: C#Cc1ccc(C([O])=O)[nH]1 + [CH3], 89.6
C-H: [C]#Cc1ccc(C(=O)OC)[nH]1 + [H], 124.6
C-H: C#Cc1[c]cc(C(=O)OC)[nH]1 + [H], 120.3
C-H: C#Cc1c[c]c(C(=O)OC)[nH]1 + [H], 120.4
C-H: C#Cc1ccc(C(=O)O[CH2])[nH]1 + [H], 99.2
N-H: C#CC1=CC=C(C(=O)OC)[N]1 + [H], 97.9

CC(=O)OC1C=C1

C-C: [CH3] + O=[C]OC1C=C1, 93.2
C-O: C[C]=O + [O]C1C=C1, 89.0
C-O: CC([O])=O + [CH]1C=C1, 93.1
C-H: [CH2]C(=O)OC1C=C1 + [H], 98.5
C-H: CC(=O)O[C]1C=C1 + [H], 103.6
C-H: CC(=O)OC1[C]=C1 + [H], 109.1

CC#CC=NC(=O)CS(C)=O

C-C: [CH3] + [C]#CC=NC(=O)CS(C)=O, 127.5
C-C: [C]#CC + [CH]=NC(=O)CS(C)=O, 127.7
C-N: CC#CC=[N] + CS(=O)C[C]=O, 79.8
C-C: CC#CC=N[C]=O + [CH2]S(C)=O, 64.2
C-S: [CH2]C(=O)N=CC#CC + C[S]=O, 49.5
C-S: CC#CC=NC(=O)C[S]=O + [CH3], 55.7
C-H: [CH2]C#CC=NC(=O)CS(C)=O + [H], 89.1
C-H: CC#C[C]=NC(=O)CS(C)=O + [H], 96.4
C-H: CC#CC=NC(=O)[CH]S(C)=O + [H], 94.7
C-H: [CH2]S(=O)CC(=O)N=CC#CC + [H], 102.3

COCC(C(=O)NCS)[N+](=O)[O-]

C-O: [CH3] + [O]CC(C(=O)NCS)[N+](=O)[O-], 85.0
C-O: C[O] + [CH2]C(C(=O)NCS)[N+](=O)[O-], 86.3
C-C: [CH2]OC + O=C([CH][N+](=O)[O-])NCS, 84.6
C-C: COC[CH][N+](=O)[O-] + O=[C]NCS, 86.9
C-N: COCC([C]=O)[N+](=O)[O-] + [NH]CS, 100.3
C-N: COCC(C([NH])=O)[N+](=O)[O-] + [CH2]S, 93.4
C-S: [CH2]NC(=O)C(COC)[N+](=O)[O-] + [SH], 68.6
C-H: [CH2]OCC(C(=O)NCS)[N+](=O)[O-] + [H], 97.3
C-H: CO[CH]C(C(=O)NCS)[N+](=O)[O-] + [H], 94.4
C-H: COC[C](C(=O)NCS)[N+](=O)[O-] + [H], 96.0
N-H: COCC(C(=O)[N]CS)[N+](=O)[O-] + [H], 109.6
C-H: COCC(C(=O)N[CH]S)[N+](=O)[O-] + [H], 92.8
S-H: COCC(C(=O)NC[S])[N+](=O)[O-] + [H], 88.4
C-N: COC[CH]C(=O)NCS + O=[N+][O-], 53.8

O=S(=O)(c1c[nH]cn1)c1ccnc2c1NCCC2

C-S: O=[S](=O)c1ccnc2c1NCCC2 + [c]1c[nH]cn1, 86.6
C-S: O=[S](=O)c1c[nH]cn1 + [c]1ccnc2c1NCCC2, 85.7
C-H: O=S(=O)(c1[c][nH]cn1)c1ccnc2c1NCCC2 + [H], 122.6
N-H: O=S(=O)(C1=C[N]C=N1)c1ccnc2c1NCCC2 + [H], 99.9
C-H: O=S(=O)(c1c[nH][c]n1)c1ccnc2c1NCCC2 + [H], 117.6
C-H: O=S(=O)(c1c[nH]cn1)c1[c]cnc2c1NCCC2 + [H], 114.4
C-H: O=S(=O)(c1c[nH]cn1)c1c[c]nc2c1NCCC2 + [H], 109.0
N-H: O=S(=O)(c1c[nH]cn1)c1ccnc2c1[N]CCC2 + [H], 92.6
C-H: O=S(=O)(c1c[nH]cn1)c1ccnc2c1N[CH]CC2 + [H], 88.9
C-H: O=S(=O)(c1c[nH]cn1)c1ccnc2c1NC[CH]C2 + [H], 99.4
C-H: O=S(=O)(c1c[nH]cn1)c1ccnc2c1NCC[CH]2 + [H], 85.0